Calculated forces (±0.009 eV/Å), one bond to hydrogen stretched or pressed. Atoms in the order of the SMILES, hydrogens last

molecule,bond,relaxed length (Å),length (Å),"force on H, away from its neighbour (eV/Å)",energy above the relaxed shape (eV)
C=CO[C@@H](/C=C/[SiH3])C1CCC1,Si7–H20,1.48,1.62,-1.96,0.16
COCc1cc([SiH3])on1,C1–H11,1.09,1.00,3.78,0.15
C#CC[C@@H](N)CC,C7–H16,1.09,0.95,6.46,0.37